# Acidities (computed, gas phase, 298.15 K, from a machine-learned potential, ±2 kJ/mol)

## O=C(CS)NCCCO

| ion formed | atom | deprotonation enthalpy (kJ/mol) |
| --- | --- | --- |
| O=C(C[S-])NCCCO | S | 1400.1 |
| O=C(CS)[N-]CCCO | N | 1442.8 |
| O=C([CH-]S)NCCCO | C | 1482.9 |
| O=C(CS)NCCC[O-] | O | 1487.2 |

## O=C(CS)NCCO

| ion formed | atom | deprotonation enthalpy (kJ/mol) |
| --- | --- | --- |
| O=C(C[S-])NCCO | S | 1398.6 |
| O=C(CS)[N-]CCO | N | 1437.0 |
| O=C([CH-]S)NCCO | C | 1476.4 |
| O=C(CS)NCC[O-] | O | 1499.7 |

## O=C(CS)NCCl

| ion formed | atom | deprotonation enthalpy (kJ/mol) |
| --- | --- | --- |
| O=C(C[S-])NCCl | S | 1399.8 |
| O=C([CH-]S)NCCl | C | 1471.4 |

## O=C(CS)NC[SiH3]

| ion formed | atom | deprotonation enthalpy (kJ/mol) |
| --- | --- | --- |
| O=C(C[S-])NC[SiH3] | S | 1415.8 |
| O=C(CS)[N-]C[SiH3] | N | 1451.2 |
| O=C([CH-]S)NC[SiH3] | C | 1504.8 |

## O=C(C[N+](=O)[O-])NCF

| ion formed | atom | deprotonation enthalpy (kJ/mol) |
| --- | --- | --- |
| O=C([CH-][N+](=O)[O-])NCF | C | 1362.5 |
| O=C(C[N+](=O)[O-])[N-]CF | N | 1416.4 |

## O=C(C[N+](=O)[O-])NCS

| ion formed | atom | deprotonation enthalpy (kJ/mol) |
| --- | --- | --- |
| O=C([CH-][N+](=O)[O-])NCS | C | 1367.9 |
| O=C(C[N+](=O)[O-])NC[S-] | S | 1409.8 |
| O=C(C[N+](=O)[O-])[N-]CS | N | 1413.0 |

## O=C(O)CNC(=O)CF

| ion formed | atom | deprotonation enthalpy (kJ/mol) |
| --- | --- | --- |
| O=C([O-])CNC(=O)CF | O | 1383.2 |
| O=C(O)C[N-]C(=O)CF | N | 1408.8 |
| O=C(O)CNC(=O)[CH-]F | C | 1471.6 |
| O=C(O)[CH-]NC(=O)CF | C | 1482.4 |

## O=C(O)CNC(=O)CO

| ion formed | atom | deprotonation enthalpy (kJ/mol) |
| --- | --- | --- |
| O=C([O-])CNC(=O)CO | O | 1368.6 |
| O=C(O)C[N-]C(=O)CO | N | 1391.7 |
| O=C(O)CNC(=O)C[O-] | O | 1445.4 |
| O=C(O)CNC(=O)[CH-]O | C | 1467.0 |
| O=C(O)[CH-]NC(=O)CO | C | 1469.3 |